**Computed deprotonation enthalpies of NCc1ccc(OS(=O)(=O)O)cc1 (isolated molecules, 298.15 K, ±0.6 kcal/mol)**

ion formed: atom | deprotonation enthalpy (kcal/mol)
NCc1ccc(OS(=O)(=O)[O-])cc1: O | 305.2
[NH-]Cc1ccc(OS(=O)(=O)O)cc1: N | 380.9